Conformers, calculated (isolated molecules, atoms numbered as in the SMILES, hydrogens last, ±0.1 kcal/mol)

C#C[C@@H](COc1cnon1)[Si](C)(C)C

conformer	shape	ΔE (kcal/mol)
1	C2-C3-C4-O5 -61°; C3-C4-O5-C6 -76°; C4-O5-C6-C7 180°; C2-C3-Si11-C12 175°	0.00
2	C2-C3-C4-O5 170°; C3-C4-O5-C6 75°; C4-O5-C6-C7 179°; C2-C3-Si11-C12 -71°	0.31
3	C2-C3-C4-O5 -65°; C3-C4-O5-C6 178°; C4-O5-C6-C7 -179°; C2-C3-Si11-C12 175°	0.34
4	C2-C3-C4-O5 71°; C3-C4-O5-C6 -179°; C4-O5-C6-C7 178°; C2-C3-Si11-C12 -171°	0.60
5	C2-C3-C4-O5 -180°; C3-C4-O5-C6 -179°; C4-O5-C6-C7 -178°; C2-C3-Si11-C12 47°	0.83

CO[C@@H](O)/C=C/c1ccc(F)cc1

conformer	shape	ΔE (kcal/mol)
1	C1-O2-C3-O4 67°; O2-C3-O4-H18 69°; O2-C3-C5-C6 2°; C5-C6-C7-C8 5°	0.00
2	C1-O2-C3-O4 66°; O2-C3-O4-H18 71°; O2-C3-C5-C6 -1°; C5-C6-C7-C8 -17°	0.08
3	C1-O2-C3-O4 64°; O2-C3-O4-H18 66°; O2-C3-C5-C6 -145°; C5-C6-C7-C8 162°	0.14
4	C1-O2-C3-O4 66°; O2-C3-O4-H18 67°; O2-C3-C5-C6 132°; C5-C6-C7-C8 11°	0.98
5	C1-O2-C3-O4 -66°; O2-C3-O4-H18 -60°; O2-C3-C5-C6 -129°; C5-C6-C7-C8 13°	1.06